## Acidities of CSc1cncc(O)c1N, computed (isolated molecules, 298.15 K, ±0.5 kcal/mol)

ion formed	atom	deprotonation enthalpy (kcal/mol)
CSc1cncc([O-])c1N	O	338.0
CSc1cncc(O)c1[NH-]	N	343.7